Geometry and vibrations, computed (isolated molecules, Å, at the energy minimum)

**C=CCO[SiH2]C1CC1, C6H12OSi**

20
C=CCO[SiH2]C1CC1 C6H12OSi
H -2.570 1.002 -1.829
C 2.014 -1.556 1.376
H 2.251 1.507 0.477
H -3.310 -1.035 -0.647
Si -0.518 1.525 -0.468
H 3.189 -0.039 2.225
H 0.254 2.316 -1.455
H 2.603 -2.360 1.790
C -1.424 -0.881 -1.799
C -1.804 0.486 -1.264
H -1.900 -1.203 -2.713
H -1.799 -1.029 0.374
H -1.093 2.476 0.512
C -2.264 -0.781 -0.568
H -0.398 -1.197 -1.679
C 1.575 0.887 1.078
H 1.159 -1.807 0.766
O 0.475 0.468 0.300
H 1.231 1.507 1.914
C 2.331 -0.286 1.611

Harmonic vibrations (cm^-1): 26, 43, 64, 80, 175, 191, 216, 266, 386, 553, 563, 640, 650, 719, 801, 836, 846, 888, 898, 933, 942, 942, 1003, 1012, 1042, 1043, 1062, 1070, 1093, 1133, 1177, 1210, 1217, 1286, 1316, 1328, 1421, 1447, 1477, 1506, 1512, 1700, 2213, 2223, 2986, 3016, 3142, 3145, 3152, 3155, 3167, 3228, 3242, 3255
Zero-point energy: 434 kJ/mol
Entropy at 298.15 K (vibrations below 60 cm^-1 counted as 60): 419.8 J/(mol K)
Rotational constants (GHz): 2.876, 1.012, 0.806

**C=CCO[SiH2]CC(=O)O, C5H10O3Si**

19
C=CCO[SiH2]CC(=O)O C5H10O3Si
Si -0.967 -1.195 -0.566
H -2.298 0.988 1.012
H -1.345 0.654 2.464
C -1.321 0.659 1.375
H -1.531 2.917 -0.135
C 0.734 -0.857 -1.303
H 2.746 -2.706 0.307
H 0.271 3.322 -0.190
O 2.056 -2.558 -0.351
H 0.766 1.323 1.136
C 1.832 -1.225 -0.366
C -0.516 2.661 0.143
C -0.254 1.582 0.878
H -1.201 -2.645 -0.543
H -1.955 -0.509 -1.426
O 2.445 -0.464 0.339
H 0.807 -1.452 -2.214
H 0.821 0.200 -1.543
O -1.090 -0.693 0.983

Harmonic vibrations (cm^-1): 38, 44, 73, 83, 120, 127, 215, 261, 366, 427, 438, 531, 555, 621, 648, 663, 758, 769, 796, 840, 901, 935, 944, 953, 964, 992, 1038, 1095, 1128, 1178, 1187, 1234, 1293, 1325, 1370, 1392, 1450, 1465, 1513, 1692, 1804, 2236, 2290, 3028, 3066, 3091, 3142, 3147, 3171, 3236, 3773
Zero-point energy: 385 kJ/mol
Entropy at 298.15 K (vibrations below 60 cm^-1 counted as 60): 436.4 J/(mol K)
Rotational constants (GHz): 1.928, 0.954, 0.783

**C=CCO[SiH2]F, C3H7FOSi**

13
C=CCO[SiH2]F C3H7FOSi
Si -1.185 -1.862 -0.269
H -2.443 -1.953 0.470
H 0.732 -0.128 -1.391
C 0.145 2.099 0.837
F -0.344 -3.179 0.012
C 0.972 1.396 0.071
H -0.748 1.651 1.247
H 1.868 1.852 -0.334
O -0.407 -0.557 0.282
H -1.349 -1.789 -1.729
H 1.633 -0.625 0.039
H 0.350 3.134 1.066
C 0.776 -0.038 -0.300

Harmonic vibrations (cm^-1): 22, 66, 149, 199, 232, 364, 557, 565, 710, 775, 834, 888, 938, 947, 970, 986, 1012, 1040, 1073, 1181, 1293, 1318, 1424, 1450, 1507, 1703, 2278, 2327, 3000, 3048, 3158, 3170, 3258
Zero-point energy: 254 kJ/mol
Entropy at 298.15 K (vibrations below 60 cm^-1 counted as 60): 362.7 J/(mol K)
Rotational constants (GHz): 9.000, 1.303, 1.212